# Computed proton affinities (isolated molecules, 298.15 K, ±0.6 kcal/mol)

## O=C(CC1CC1)Nc1cccc(CO)c1

ion formed: atom, proton affinity (kcal/mol)
- OCc1cccc(NC(=[OH+])CC2CC2)c1: O, 220.1
- O=C(CC1CC1)Nc1cccc(C[OH2+])c1: O, 196.6

## O=C(CC1CC1)Nc1cccc(F)c1

- [OH+]=C(CC1CC1)Nc1cccc(F)c1: O, 214.5

## O=C(CCO)Nc1cccc(-c2ccccc2)c1

- OCCC(=[OH+])Nc1cccc(-c2ccccc2)c1: O, 220.5

## O=C(CCO)Nc1cccc(Br)c1

- OCCC(=[OH+])Nc1cccc(Br)c1: O, 216.5